Molecules relaxed and distorted: computed positions (Å); atoms in the order of the SMILES, hydrogens last

C=CCC/C(O)=C/c1ccncc1

Relaxed:
26
positions
C 0.382 1.588 2.943
C 1.106 0.479 2.805
C 0.555 -0.906 2.930
C 0.706 -1.711 1.631
C 0.001 -1.057 0.490
O -1.330 -0.935 0.737
C 0.609 -0.645 -0.636
C -0.055 0.025 -1.757
C 0.273 -0.295 -3.078
C -0.374 0.350 -4.120
N -1.315 1.286 -3.954
C -1.615 1.605 -2.694
C -1.021 1.020 -1.581
H -0.675 1.536 3.173
H 0.821 2.569 2.834
H 2.161 0.564 2.564
H 1.076 -1.443 3.725
H -0.499 -0.856 3.204
H 1.759 -1.821 1.375
H 0.289 -2.708 1.779
H -1.766 -0.578 -0.044
H 1.659 -0.873 -0.740
H 1.021 -1.047 -3.286
H -0.129 0.102 -5.145
H -2.360 2.379 -2.565
H -1.275 1.377 -0.590

1.917 eV higher:
26
positions
C 0.335 1.604 2.947
C 1.137 0.454 2.822
C 0.548 -0.847 2.905
C 0.731 -1.779 1.643
C 0.016 -1.033 0.501
O -1.356 -0.947 0.751
C 0.604 -0.577 -0.649
C -0.056 0.026 -1.823
C 0.291 -0.301 -3.035
C -0.345 0.353 -4.150
N -1.360 1.344 -3.945
C -1.591 1.578 -2.701
C -0.962 1.078 -1.577
H -0.618 1.520 3.157
H 0.797 2.565 2.807
H 2.137 0.500 2.565
H 1.065 -1.408 3.700
H -0.503 -0.884 3.126
H 1.701 -1.839 1.436
H 0.344 -2.685 1.774
H -1.768 -0.543 -0.026
H 1.668 -0.884 -0.750
H 1.029 -1.060 -3.301
H -0.091 0.127 -5.137
H -2.345 2.353 -2.584
H -1.287 1.335 -0.520

CC(=O)O[C@H]1N[C@@H]1N(C)C

Relaxed:
22
positions
C 0.086 -2.477 -2.943
C -0.054 -1.230 -2.125
O 0.519 -0.190 -2.321
O -0.926 -1.418 -1.111
C -1.114 -0.288 -0.293
N -1.594 -0.627 1.023
C -0.245 -0.058 0.864
N -0.028 1.291 1.269
C 0.214 1.362 2.703
C 1.083 1.871 0.523
H 0.803 -2.309 -3.738
H 0.411 -3.298 -2.306
H -0.881 -2.749 -3.360
H -1.520 0.567 -0.812
H -2.224 0.102 1.338
H 0.546 -0.781 1.066
H -0.625 0.924 3.240
H 1.130 0.829 2.995
H 0.312 2.404 2.999
H 0.894 1.778 -0.543
H 1.175 2.924 0.785
H 2.036 1.374 0.752

0.377 eV higher:
22
positions
C 0.075 -2.432 -2.938
C -0.074 -1.193 -2.161
O 0.534 -0.139 -2.345
O -0.918 -1.409 -1.121
C -1.133 -0.306 -0.282
N -1.591 -0.603 1.031
C -0.207 -0.068 0.869
N -0.007 1.350 1.257
C 0.214 1.352 2.688
C 1.083 1.904 0.530
H 0.814 -2.318 -3.716
H 0.390 -3.296 -2.306
H -0.920 -2.732 -3.374
H -1.534 0.639 -0.796
H -2.227 0.113 1.369
H 0.548 -0.812 1.076
H -0.643 0.940 3.220
H 1.134 0.831 3.046
H 0.341 2.389 3.023
H 0.905 1.797 -0.565
H 1.187 2.943 0.755
H 2.011 1.401 0.772

COC(=O)[C@H]1[C@@H]2[C@@H](CCl)[C@H]12

0.511 eV higher:
19
positions
C 3.567 1.281 0.598
O 2.581 0.273 0.499
C 1.358 0.656 0.275
O 1.002 1.866 0.124
C 0.410 -0.467 0.105
C -0.987 -0.179 0.635
C -1.701 -1.245 -0.229
C -3.202 -0.976 -0.436
Cl -3.651 -1.641 -2.046
C -0.724 -0.260 -0.855
H 3.290 1.955 1.453
H 4.528 0.762 0.780
H 3.598 1.856 -0.314
H 0.840 -1.433 0.212
H -1.350 0.606 1.208
H -1.441 -2.224 -0.151
H -3.437 0.090 -0.552
H -3.807 -1.438 0.304
H -0.844 0.467 -1.611

Relaxed:
19
positions
C 3.553 1.296 0.619
O 2.583 0.251 0.479
C 1.339 0.682 0.237
O 1.035 1.845 0.138
C 0.390 -0.459 0.114
C -0.998 -0.195 0.610
C -1.713 -1.207 -0.229
C -3.170 -0.973 -0.483
Cl -3.665 -1.679 -2.052
C -0.741 -0.257 -0.844
H 3.287 1.948 1.448
H 4.495 0.795 0.811
H 3.605 1.885 -0.292
H 0.829 -1.444 0.234
H -1.353 0.622 1.211
H -1.428 -2.252 -0.140
H -3.393 0.090 -0.530
H -3.791 -1.443 0.273
H -0.863 0.496 -1.602

FCC=C=C[C@H]1CO1

Relaxed:
15
positions
F -1.616 3.203 -0.990
C -1.119 2.705 0.208
C 0.157 1.968 -0.047
C 0.313 0.708 0.266
C 0.458 -0.557 0.570
C 0.150 -1.647 -0.379
C 0.857 -2.926 -0.304
O -0.476 -2.802 0.191
H -1.868 2.047 0.641
H -0.954 3.561 0.863
H 0.970 2.521 -0.501
H 0.813 -0.847 1.552
H -0.262 -1.340 -1.333
H 1.616 -3.062 0.456
H 0.960 -3.529 -1.196

3.354 eV higher:
15
positions
F -1.516 3.182 -0.962
C -1.174 2.615 0.158
C 0.265 2.004 -0.024
C 0.340 0.666 0.184
C 0.480 -0.707 0.532
C 0.105 -1.707 -0.369
C 0.867 -2.884 -0.325
O -0.364 -2.699 0.273
H -1.891 2.060 0.795
H -0.971 3.595 0.971
H 0.874 2.467 -0.498
H 0.862 -0.883 1.538
H -0.286 -1.326 -1.227
H 1.633 -3.073 0.379
H 0.990 -3.528 -1.239

C/C(=C/c1ccco1)N(C)C

Relaxed:
24
positions
C -0.861 0.935 -2.350
C -0.443 0.384 -1.016
C -1.241 0.525 0.061
C -1.032 -0.024 1.378
C -0.137 -0.878 1.960
C -0.563 -1.056 3.312
C -1.674 -0.295 3.461
O -1.978 0.341 2.302
N 0.816 -0.257 -0.912
C 1.815 0.554 -0.225
C 1.350 -0.810 -2.142
H -0.104 1.614 -2.749
H -1.003 0.143 -3.086
H -1.797 1.478 -2.254
H -2.156 1.089 -0.054
H 0.701 -1.332 1.465
H -0.102 -1.664 4.070
H -2.331 -0.103 4.289
H 2.125 1.417 -0.829
H 1.420 0.911 0.721
H 2.696 -0.055 -0.025
H 2.221 -1.415 -1.898
H 1.662 -0.044 -2.865
H 0.613 -1.457 -2.614

3.708 eV higher:
24
positions
C -0.931 0.943 -2.359
C -0.434 0.360 -0.982
C -1.246 0.623 0.014
C -1.014 0.066 1.413
C -0.206 -0.868 1.905
C -0.576 -1.089 3.237
C -1.811 -0.224 3.473
O -1.957 0.293 2.331
N 0.790 -0.201 -0.897
C 1.736 0.499 -0.167
C 1.404 -0.771 -2.127
H -0.213 1.618 -2.718
H -1.019 0.219 -3.083
H -1.967 1.532 -2.161
H -2.212 1.009 -0.109
H 0.757 -1.444 1.491
H -0.010 -1.638 4.124
H -2.357 -0.086 4.271
H 2.090 1.377 -0.861
H 1.491 0.904 0.635
H 2.744 -0.067 -0.045
H 2.242 -1.461 -1.882
H 1.648 -0.009 -2.907
H 0.604 -1.526 -2.637

O=[N+]([O-])c1ccc([C@H]2CCC=C[C@H]2Br)cc1

3.772 eV higher:
28
positions
O -1.619 5.186 0.347
N -0.608 4.630 0.890
O 0.268 5.309 1.538
C -0.413 3.206 0.660
C -1.293 2.463 -0.195
C -1.022 0.952 -0.341
C -0.075 0.447 0.351
C 0.228 -0.941 0.186
C -0.922 -1.703 -0.201
C -0.551 -3.365 -0.096
C 0.723 -3.550 -0.593
C 1.584 -2.663 -1.051
C 1.363 -1.199 -0.785
Br 1.196 -0.481 -2.576
C 0.728 1.338 1.127
C 0.650 2.691 1.365
H -2.026 2.989 -0.645
H -1.726 0.569 -0.945
H 0.675 -1.386 1.207
H -1.788 -1.620 0.426
H -1.364 -1.585 -1.285
H -1.474 -3.997 -0.483
H -0.588 -3.438 1.058
H 0.844 -4.633 -0.766
H 2.638 -2.970 -1.403
H 2.295 -0.593 -0.338
H 1.548 0.850 1.605
H 1.400 3.235 1.998

Relaxed:
28
positions
O -1.606 5.189 0.244
N -0.652 4.684 0.816
O 0.140 5.293 1.521
C -0.440 3.242 0.644
C -1.309 2.529 -0.165
C -1.101 1.164 -0.323
C -0.044 0.522 0.320
C 0.221 -0.953 0.152
C -0.983 -1.792 -0.260
C -0.654 -3.273 -0.110
C 0.692 -3.608 -0.680
C 1.606 -2.691 -1.008
C 1.394 -1.234 -0.788
Br 1.134 -0.374 -2.552
C 0.808 1.275 1.131
C 0.621 2.638 1.300
H -2.122 3.038 -0.656
H -1.769 0.604 -0.961
H 0.565 -1.327 1.125
H -1.849 -1.530 0.347
H -1.231 -1.579 -1.302
H -1.415 -3.881 -0.601
H -0.677 -3.557 0.947
H 0.924 -4.655 -0.833
H 2.548 -2.988 -1.450
H 2.299 -0.751 -0.427
H 1.625 0.785 1.644
H 1.272 3.229 1.925

COC(=O)N[C@H](C(=O)O)[S@](C)=O

3.989 eV higher:
21
positions
C -2.348 -2.059 -1.628
O -1.158 -1.771 -1.526
C -0.851 -0.690 -0.694
O -1.746 0.005 -0.170
N 0.463 -0.521 -0.557
C 0.876 0.761 -0.104
C 1.992 1.416 -0.806
O 2.337 0.819 -2.000
O 2.892 2.316 -0.511
S 1.575 0.551 1.663
C -0.006 0.304 2.510
O 1.974 1.895 1.936
H -3.102 -1.239 -2.090
H -2.869 -2.235 -0.669
H -2.578 -2.985 -2.222
H 0.984 -0.965 -1.338
H 0.007 1.535 0.108
H 2.511 2.466 0.599
H -0.687 0.990 2.265
H 0.239 0.227 3.616
H -0.344 -0.684 2.021

Relaxed:
21
positions
C -2.527 -2.063 -1.639
O -1.137 -1.748 -1.499
C -0.890 -0.708 -0.697
O -1.729 -0.060 -0.117
N 0.462 -0.501 -0.597
C 0.943 0.730 -0.068
C 2.078 1.269 -0.949
O 2.337 0.748 -2.000
O 2.713 2.333 -0.491
S 1.571 0.538 1.657
C -0.005 0.268 2.450
O 1.990 1.929 2.030
H -3.063 -1.222 -2.070
H -2.957 -2.307 -0.672
H -2.561 -2.919 -2.301
H 1.032 -0.892 -1.334
H 0.147 1.475 0.004
H 2.483 2.479 0.457
H -0.657 1.112 2.241
H 0.209 0.194 3.514
H -0.439 -0.659 2.083